**Electron affinities of radicals, computed (gas phase, 298.15 K, ±0.4 kcal/mol)**

radical	anion	electron affinity (kcal/mol)
[CH2]S(=O)N1CC1O	[CH2-]S(=O)N1CC1O	50.1